A distorted molecule, computed positions (Å) and forces (eV/Å, ±0.009). Atoms in the order of the SMILES, hydrogens last

# COC[C@H](O)[C@@H](O)C[S@](C)=O

Energy above the relaxed shape: 0.428 eV

atom x y z Fx Fy Fz
C1 -3.091 1.315 -2.254 0.565 1.237 0.007
O2 -1.930 0.661 -1.861 0.625 -1.009 1.106
C3 -2.179 -0.269 -0.781 0.728 1.622 -0.509
C4 -0.866 -0.914 -0.384 0.598 1.308 -1.570
O5 -1.093 -1.904 0.515 -0.578 -0.468 3.774
C6 0.113 0.140 0.174 0.491 -2.119 0.509
O7 -0.418 0.580 1.394 -1.295 -0.798 -0.479
C8 1.510 -0.539 0.382 -0.464 1.912 -1.625
S9 2.688 0.767 0.857 0.021 -0.797 -1.755
C10 3.969 -0.328 1.428 0.482 0.006 0.219
O11 2.058 1.431 2.004 -0.198 0.521 1.222
H12 -2.741 2.007 -3.038 -0.615 -0.187 0.267
H13 -3.809 0.622 -2.631 -0.695 -0.485 -0.462
H14 -3.544 1.878 -1.419 0.126 -0.069 -0.263
H15 -2.599 0.288 0.071 -0.025 -0.279 -0.129
H16 -2.844 -1.021 -1.132 -0.764 -0.746 -0.111
H17 -0.425 -1.397 -1.286 -0.187 0.467 0.469
H18 -1.224 -1.456 1.431 0.321 -1.014 -2.279
H19 0.181 0.928 -0.516 0.214 1.178 -1.060
H20 0.279 1.035 1.831 1.021 0.807 0.897
H21 1.466 -1.238 1.156 -0.107 -1.204 1.209
H22 1.836 -0.990 -0.566 0.055 0.092 0.321
H23 3.590 -0.907 2.266 0.014 -0.125 -0.009
H24 4.337 -0.965 0.611 -0.326 0.177 0.175
H25 4.792 0.304 1.758 -0.009 -0.028 0.077